**Electron affinities of radicals (calculated, isolated molecules, 298.15 K, ±1.9 kJ/mol)**

radical	anion	electron affinity (kJ/mol)
N#C[C](N)CC(=O)O	N#C[C-](N)CC(=O)O	158
N#CC(N)[CH]C(=O)O	N#CC(N)[CH-]C(=O)O	247
N#CC(N)CC([O])=O	N#CC(N)CC(=O)[O-]	396
N#C[C](N)CCCl	N#C[C-](N)CCCl	122
N#CC([NH])CCCl	N#CC([NH-])CCCl	190